Computed bond strengths (gas phase, 298.15 K, ±1.7 kJ/mol)

propane, CCC

bond	radicals formed	bond dissociation enthalpy (kJ/mol)
C-C	methyl radical, [CH3] + ethyl radical, [CH2]C	372.4
C-H	isopropyl radical, C[CH]C + hydrogen atom, [H]	411.8
C-H	[CH2]CC + hydrogen atom, [H]	424.1

CCC#N

bond	radicals formed	bond dissociation enthalpy (kJ/mol)
C-C	methyl radical, [CH3] + [CH2]C#N	350.1
C-H	C[CH]C#N + hydrogen atom, [H]	387.3
C-H	[CH2]CC#N + hydrogen atom, [H]	430.4
C-C	ethyl radical, [CH2]C + [C]#N	505.0

propionic acid, CCC(=O)O

bond	radicals formed	bond dissociation enthalpy (kJ/mol)
C-C	methyl radical, [CH3] + [CH2]C(=O)O	362.8
C-C	ethyl radical, [CH2]C + O=[C]O	388.8
C-H	C[CH]C(=O)O + hydrogen atom, [H]	391.6
C-H	[CH2]CC(=O)O + hydrogen atom, [H]	426.3
C-O	CC[C]=O + hydroxyl radical, [OH]	457.8
O-H	CCC([O])=O + hydrogen atom, [H]	458.9

2-butanone, CCC(C)=O

bond	radicals formed	bond dissociation enthalpy (kJ/mol)
C-C	ethyl radical, [CH2]C + acetyl radical, C[C]=O	349.1
C-C	CC[C]=O + methyl radical, [CH3]	353.0
C-C	methyl radical, [CH3] + [CH2]C(C)=O	353.8
C-H	C[CH]C(C)=O + hydrogen atom, [H]	382.6
C-H	[CH2]C(=O)CC + hydrogen atom, [H]	403.3
C-H	[CH2]CC(C)=O + hydrogen atom, [H]	425.4

CCC(C)C

bond	radicals formed	bond dissociation enthalpy (kJ/mol)
C-C	ethyl radical, [CH2]C + isopropyl radical, C[CH]C	362.7
C-C	C[CH]CC + methyl radical, [CH3]	367.7
C-C	methyl radical, [CH3] + [CH2]C(C)C	373.1
C-H	CC[C](C)C + hydrogen atom, [H]	405.5
C-H	C[CH]C(C)C + hydrogen atom, [H]	413.2
C-H	[CH2]CC(C)C + hydrogen atom, [H]	423.4
C-H	[CH2]C(C)CC + hydrogen atom, [H]	425.4

ethylcyclobutane, CCC1CCC1

bond	radicals formed	bond dissociation enthalpy (kJ/mol)
C-C	methyl radical, [CH3] + [CH2]C1CCC1	370.8
C-C	ethyl radical, [CH2]C + [CH]1CCC1	375.2
C-H	C[CH]C1CCC1 + hydrogen atom, [H]	411.1
C-H	CC[C]1CCC1 + hydrogen atom, [H]	411.9
C-H	CCC1C[CH]C1 + hydrogen atom, [H]	418.1
C-H	CCC1[CH]CC1 + hydrogen atom, [H]	419.7
C-H	[CH2]CC1CCC1 + hydrogen atom, [H]	424.3

CCCC(C)=O

bond	radicals formed	bond dissociation enthalpy (kJ/mol)
C-C	ethyl radical, [CH2]C + [CH2]C(C)=O	349.2
C-C	[CH2]CC + acetyl radical, C[C]=O	349.9
C-C	CCC[C]=O + methyl radical, [CH3]	352.7
C-C	methyl radical, [CH3] + [CH2]CC(C)=O	374.4
C-H	CC[CH]C(C)=O + hydrogen atom, [H]	385.0
C-H	[CH2]C(=O)CCC + hydrogen atom, [H]	403.3
C-H	C[CH]CC(C)=O + hydrogen atom, [H]	413.8
C-H	[CH2]CCC(C)=O + hydrogen atom, [H]	424.4

CCCC(F)(F)F

bond	radicals formed	bond dissociation enthalpy (kJ/mol)
C-C	methyl radical, [CH3] + [CH2]CC(F)(F)F	379.3
C-C	ethyl radical, [CH2]C + [CH2]C(F)(F)F	388.1
C-H	C[CH]CC(F)(F)F + hydrogen atom, [H]	416.3
C-H	[CH2]CCC(F)(F)F + hydrogen atom, [H]	426.1
C-C	[CH2]CC + F[C](F)F	426.2
C-H	CC[CH]C(F)(F)F + hydrogen atom, [H]	427.1
C-F	CCC[C](F)F + fluorine atom, [F]	535.3